# Computed molecules in contact (isolated molecules, best geometry found, against the relaxed molecules far apart, ±0.1 kcal/mol)

pair: interaction energy (kcal/mol); closest contact
C#CCC(C)=S with CF: -3.2; H···F 2.45 Å
C=NCC1CC1 with CC: -2.1; H···H 2.72 Å
C=O with C1=CCC=C1: -3.5; H···H 2.42 Å
CO with Br: -5.6; O···H 1.84 Å